# Conformers, calculated (gas phase, atoms numbered as in the SMILES, hydrogens last, machine-learned potential, ±0.4 kJ/mol)

## CCO[C@]12CCC[C@H]1S[C@@H](C(F)F)CSC2

conformer	shape	ΔE (kJ/mol)
1	C1-C2-O3-C4 -178°; C2-O3-C4-C5 -69°; S9-C10-C11-F12 -174°	0.0
2	C1-C2-O3-C4 -173°; C2-O3-C4-C5 -177°; S9-C10-C11-F12 -175°	0.6
3	C1-C2-O3-C4 172°; C2-O3-C4-C5 -73°; S9-C10-C11-F12 -67°	2.8
4	C1-C2-O3-C4 -173°; C2-O3-C4-C5 -177°; S9-C10-C11-F12 -67°	5.7
5	C1-C2-O3-C4 173°; C2-O3-C4-C5 -65°; S9-C10-C11-F12 -175°	7.0

## CCO[C@]12CCC[C@@H]1S[C@H](C(F)F)CSC2

conformer	shape	ΔE (kJ/mol)
1	C1-C2-O3-C4 177°; C2-O3-C4-C5 -71°; S9-C10-C11-F12 174°	0.0
2	C1-C2-O3-C4 -170°; C2-O3-C4-C5 -62°; S9-C10-C11-F12 174°	0.1
3	C1-C2-O3-C4 168°; C2-O3-C4-C5 -77°; S9-C10-C11-F12 175°	6.4
4	C1-C2-O3-C4 -169°; C2-O3-C4-C5 -61°; S9-C10-C11-F12 -59°	8.1
5	C1-C2-O3-C4 158°; C2-O3-C4-C5 51°; S9-C10-C11-F12 169°	9.6

## OCCc1nnon1

conformer	shape	ΔE (kJ/mol)
1	H9-O1-C2-C3 73°; O1-C2-C3-C4 -65°; C2-C3-C4-N5 -174°; hydrogen bond O1-H···N8 2.30 Å	0.0
2	H9-O1-C2-C3 -172°; O1-C2-C3-C4 62°; C2-C3-C4-N5 57°	4.3
3	H9-O1-C2-C3 -179°; O1-C2-C3-C4 178°; C2-C3-C4-N5 -66°	5.8
4	H9-O1-C2-C3 -74°; O1-C2-C3-C4 -180°; C2-C3-C4-N5 -70°	7.4
5	H9-O1-C2-C3 -172°; O1-C2-C3-C4 62°; C2-C3-C4-N5 -105°	7.6

13
OCCc1nnon1 conformer 1, 0.0 kJ/mol
O 0.818 1.979 0.093
C 1.350 0.754 -0.365
C 0.282 -0.171 -0.931
C -0.693 -0.613 0.099
N -1.687 -1.551 -0.132
N -2.329 -1.693 0.935
O -1.775 -0.850 1.892
N -0.739 -0.182 1.323
H 0.338 1.803 0.906
H 1.901 0.243 0.429
H 2.054 1.002 -1.156
H -0.263 0.338 -1.727
H 0.743 -1.058 -1.368

13
OCCc1nnon1 conformer 2, 4.3 kJ/mol
O 0.388 1.343 1.344
C -0.625 1.284 0.355
C -0.042 0.544 -0.834
C 0.324 -0.850 -0.478
N -0.583 -1.761 0.037
N 0.031 -2.836 0.233
O 1.352 -2.654 -0.149
N 1.503 -1.379 -0.595
H 0.011 1.689 2.153
H -0.926 2.285 0.038
H -1.505 0.754 0.724
H -0.776 0.524 -1.639
H 0.849 1.056 -1.190

13
OCCc1nnon1 conformer 3, 5.8 kJ/mol
O 1.715 -1.803 0.711
C 0.643 -1.189 0.019
C 0.455 0.181 0.648
C -0.612 0.946 -0.039
N -0.509 1.390 -1.348
N -1.577 1.981 -1.632
O -2.405 1.937 -0.516
N -1.760 1.270 0.474
H 1.871 -2.667 0.328
H -0.278 -1.770 0.121
H 0.866 -1.079 -1.044
H 1.394 0.729 0.579
H 0.197 0.074 1.699

13
OCCc1nnon1 conformer 4, 7.4 kJ/mol
O -0.206 0.993 2.457
C -0.560 0.542 1.166
C 0.674 0.182 0.340
C 0.292 -0.291 -1.013
N -0.335 -1.504 -1.245
N -0.548 -1.590 -2.477
O -0.068 -0.434 -3.080
N 0.457 0.369 -2.119
H 0.071 0.239 2.980
H -1.240 -0.312 1.212
H -1.088 1.366 0.690
H 1.231 -0.610 0.842
H 1.320 1.051 0.248

## CC(C)(C)[C@H]1CCC=C1c1ccc(C#N)cc1

conformer	shape	ΔE (kJ/mol)
1	C1-C2-C5-C6 68°; C8-C9-C10-C11 -141°	0.0
2	C1-C2-C5-C6 -69°; C8-C9-C10-C11 -120°	7.0